## Conformers of CC(=O)N[C@]1(S(N)(=O)=O)CC[C@H](Nc2ccco2)C1 (computed, isolated molecules, atoms numbered as in the SMILES, hydrogens last, ±0.1 kcal/mol)

conformer: shape | relative energy (kcal/mol)
1: C1-C2-N4-C5 -180°; C2-N4-C5-S6 -67°; N4-C5-S6-N7 80°; C5-S6-N7-H24 82°; C11-C12-N13-C14 174°; hydrogen bond N7-H···O3 1.93 Å | 0.00
2: C1-C2-N4-C5 175°; C2-N4-C5-S6 -61°; N4-C5-S6-N7 89°; C5-S6-N7-H24 -70°; C11-C12-N13-C14 173°; hydrogen bond N7-H···O3 2.00 Å | 1.51
3: C1-C2-N4-C5 -174°; C2-N4-C5-S6 61°; N4-C5-S6-N7 -96°; C5-S6-N7-H24 -158°; C11-C12-N13-C14 77°; hydrogen bond N7-H···O3 2.08 Å | 2.90
4: C1-C2-N4-C5 172°; C2-N4-C5-S6 -64°; N4-C5-S6-N7 88°; C5-S6-N7-H24 78°; C11-C12-N13-C14 158°; hydrogen bond N7-H···O3 2.00 Å | 3.01
5: C1-C2-N4-C5 175°; C2-N4-C5-S6 -68°; N4-C5-S6-N7 81°; C5-S6-N7-H24 82°; C11-C12-N13-C14 -37°; hydrogen bond N7-H···O3 1.97 Å | 3.03